## Computed conformers (isolated molecules, atoms numbered as in the SMILES, hydrogens last, ±0.004 eV)

### COc1ccc(CC(=O)/C=C(\O)C=O)cc1

| conformer | shape | energy above the lowest (eV) |
| --- | --- | --- |
| 1 | C1-O2-C3-C4 0°; C5-C6-C7-C8 107°; C6-C7-C8-O9 110°; C7-C8-C10-C11 -180°; C10-C11-O12-H25 0°; hydrogen bond O12-H···O9 1.69 Å | 0.000 |
| 2 | C1-O2-C3-C4 0°; C5-C6-C7-C8 -71°; C6-C7-C8-O9 110°; C7-C8-C10-C11 180°; C10-C11-O12-H25 0°; hydrogen bond O12-H···O9 1.69 Å | 0.004 |
| 3 | C1-O2-C3-C4 -1°; C5-C6-C7-C8 66°; C6-C7-C8-O9 -120°; C7-C8-C10-C11 179°; C10-C11-O12-H25 0°; hydrogen bond O12-H···O9 1.69 Å | 0.006 |
| 4 | C1-O2-C3-C4 180°; C5-C6-C7-C8 110°; C6-C7-C8-O9 113°; C7-C8-C10-C11 -180°; C10-C11-O12-H25 0°; hydrogen bond O12-H···O9 1.73 Å | 0.048 |
| 5 | C1-O2-C3-C4 180°; C5-C6-C7-C8 115°; C6-C7-C8-O9 129°; C7-C8-C10-C11 -179°; C10-C11-O12-H25 0°; hydrogen bond O12-H···O9 1.72 Å | 0.049 |

### COC(=O)[C@@H]1CCC[C@H](C)N1

| conformer | shape | energy above the lowest (eV) |
| --- | --- | --- |
| 1 | C1-O2-C3-O4 1°; O2-C3-C5-C6 -37°; C3 on C5 equatorial; C10 on C9 equatorial | 0.000 |
| 2 | C1-O2-C3-O4 1°; O2-C3-C5-C6 168°; C3 on C5 equatorial; C10 on C9 equatorial | 0.014 |
| 3 | C1-O2-C3-O4 -1°; O2-C3-C5-C6 -85°; C3 on C5 equatorial; C10 on C9 equatorial | 0.022 |
| 4 | C1-O2-C3-O4 -1°; O2-C3-C5-C6 84°; C3 on C5 equatorial; C10 on C9 equatorial | 0.066 |

### Cc1ccc([C@@H]2C=CCC[C@@H]2C=O)cc1

| conformer | shape | energy above the lowest (eV) |
| --- | --- | --- |
| 1 | C4-C5-C6-C7 37°; C10-C11-C12-O13 139° | 0.000 |
| 2 | C4-C5-C6-C7 29°; C10-C11-C12-O13 13° | 0.019 |
| 3 | C4-C5-C6-C7 -152°; C10-C11-C12-O13 91° | 0.048 |
| 4 | C4-C5-C6-C7 30°; C10-C11-C12-O13 -106° | 0.093 |